## Calculated conformers (isolated molecules, atoms numbered as in the SMILES, hydrogens last, ±0.1 kcal/mol)

### CC(=O)C[C@H]1Cc2cncnc2[C@@H]1S

conformer	shape	relative energy (kcal/mol)
1	C1-C2-C4-C5 179°; C2-C4-C5-C6 67°; C12-C13-S14-H26 47°	0.00
2	C1-C2-C4-C5 -178°; C2-C4-C5-C6 71°; C12-C13-S14-H26 53°	0.00
3	C1-C2-C4-C5 175°; C2-C4-C5-C6 175°; C12-C13-S14-H26 51°	0.48
4	C1-C2-C4-C5 -178°; C2-C4-C5-C6 -62°; C12-C13-S14-H26 50°	0.67
5	C1-C2-C4-C5 -179°; C2-C4-C5-C6 67°; C12-C13-S14-H26 -52°	0.73

### CC(=O)C[C@H]1NCC[C@H](Cl)C[C@@H]1C(=O)O[C@@H]1CCCS[C@H]1C

conformer	shape	relative energy (kcal/mol)
1	C1-C2-C4-C5 164°; C2-C4-C5-N6 70°; C11-C12-C13-O14 -102°; C12-C13-O15-C16 -178°; C13-O15-C16-C17 -134°; O15 on C16 equatorial; C22 on C21 equatorial; hydrogen bond N6-H···O3 2.20 Å	0.00
2	C1-C2-C4-C5 -157°; C2-C4-C5-N6 -70°; C11-C12-C13-O14 134°; C12-C13-O15-C16 -174°; C13-O15-C16-C17 -160°; O15 on C16 axial; C22 on C21 axial; hydrogen bond N6-H···O3 2.26 Å	1.27
3	C1-C2-C4-C5 166°; C2-C4-C5-N6 70°; C11-C12-C13-O14 -111°; C12-C13-O15-C16 -178°; C13-O15-C16-C17 -81°; O15 on C16 equatorial; C22 on C21 equatorial; hydrogen bond N6-H···O3 2.28 Å	1.98
4	C1-C2-C4-C5 169°; C2-C4-C5-N6 71°; C11-C12-C13-O14 -59°; C12-C13-O15-C16 -172°; C13-O15-C16-C17 68°; O15 on C16 equatorial; C22 on C21 equatorial; hydrogen bond N6-H···O3 2.26 Å	2.30
5	C1-C2-C4-C5 158°; C2-C4-C5-N6 150°; C11-C12-C13-O14 139°; C12-C13-O15-C16 -171°; C13-O15-C16-C17 -88°; O15 on C16 axial; C22 on C21 axial	2.36

### CC(=O)C[C@H]1NCC[C@H](Cl)C[C@@H]1C(=O)O[C@@H]1CCCS[C@@H]1C

conformer	shape	relative energy (kcal/mol)
1	C1-C2-C4-C5 -134°; C2-C4-C5-N6 64°; C11-C12-C13-O14 114°; C12-C13-O15-C16 -178°; C13-O15-C16-C17 -82°; O15 on C16 axial; C22 on C21 equatorial	0.00
2	C1-C2-C4-C5 -165°; C2-C4-C5-N6 74°; C11-C12-C13-O14 84°; C12-C13-O15-C16 173°; C13-O15-C16-C17 -143°; O15 on C16 axial; C22 on C21 equatorial	0.71
3	C1-C2-C4-C5 71°; C2-C4-C5-N6 -74°; C11-C12-C13-O14 -89°; C12-C13-O15-C16 -178°; C13-O15-C16-C17 -90°; O15 on C16 axial; C22 on C21 equatorial	2.52
4	C1-C2-C4-C5 -170°; C2-C4-C5-N6 -63°; C11-C12-C13-O14 -48°; C12-C13-O15-C16 -178°; C13-O15-C16-C17 -76°; hydrogen bond N6-H···O3 2.29 Å	4.06
5	C1-C2-C4-C5 165°; C2-C4-C5-N6 70°; C11-C12-C13-O14 -109°; C12-C13-O15-C16 179°; C13-O15-C16-C17 -151°; hydrogen bond N6-H···O3 2.28 Å	6.33

### CC(=O)C[C@H]1OCC[C@]2(OC(F)(F)F)S[C@]2(/C(=N/O)NC(C)=O)O1

conformer	shape	relative energy (kcal/mol)
1	C1-C2-C4-C5 -46°; C2-C4-C5-O6 -174°; C8-C9-O10-C11 -60°; C9-O10-C11-F12 84°; S15-C16-C17-N18 -27°	0.00
2	C1-C2-C4-C5 -47°; C2-C4-C5-O6 -174°; C8-C9-O10-C11 66°; C9-O10-C11-F12 -45°; S15-C16-C17-N18 -12°	4.58
3	C1-C2-C4-C5 -33°; C2-C4-C5-O6 75°; C8-C9-O10-C11 51°; C9-O10-C11-F12 154°; S15-C16-C17-N18 109°	4.60
4	C1-C2-C4-C5 -42°; C2-C4-C5-O6 -176°; C8-C9-O10-C11 -94°; C9-O10-C11-F12 36°; S15-C16-C17-N18 -19°	5.32
5	C1-C2-C4-C5 -98°; C2-C4-C5-O6 -71°; C8-C9-O10-C11 51°; C9-O10-C11-F12 -94°; S15-C16-C17-N18 118°	9.81